## Geometry, computed (isolated molecules, Å, at the energy minimum)

42
C12H18N8O3Si
H 2.374 -1.371 -3.306
C 1.939 -0.861 0.773
C -4.171 0.217 1.553
N 4.760 -0.349 0.172
H 2.140 -2.659 -2.120
C 2.331 1.371 -1.578
N 4.058 -0.780 -0.924
C 3.474 1.581 -2.511
H -6.738 0.017 3.602
N -1.983 -0.333 1.951
H 2.424 2.010 -0.701
H -5.148 -0.741 3.804
O 3.509 1.196 -3.656
C 1.836 -1.648 -2.398
C -3.826 0.534 0.209
C -6.452 0.960 1.218
H 6.826 -0.381 0.519
H 2.242 -1.898 0.932
H 0.773 -1.647 -2.622
C -5.670 0.139 3.446
H -5.316 1.000 4.017
H 5.222 2.220 -2.595
N 0.556 -0.678 1.167
N -2.600 0.391 -0.225
O 4.515 2.213 -1.936
H 1.406 1.598 -2.103
H -6.230 2.016 1.048
H -4.559 0.906 -0.493
C -0.304 -0.250 0.252
N -3.219 -0.187 2.410
N 6.193 -1.159 -1.377
H 0.215 -0.841 2.101
Si 2.258 -0.442 -1.051
H 2.600 -0.245 1.381
C 4.951 -1.246 -1.820
H -7.399 0.888 1.743
H 4.660 -1.631 -2.782
O 0.063 -0.021 -0.908
H -6.566 0.465 0.255
C 6.013 -0.603 -0.151
N -5.435 0.307 2.020
C -1.719 -0.059 0.685
SMILES: CN(C)c1cnc(C(=O)NC[Si@@](C)(CC(=O)O)n2cncn2)nn1